## Geometry (calculated, isolated molecules, Å, at the energy minimum)

43
C14H19N5O4S
C 0.27 -1.92 1.23
C -0.79 -1.69 0.30
N 0.57 -2.73 3.51
H -4.53 -1.13 -1.20
C -2.86 -1.00 -2.44
H 1.78 3.09 -0.37
C -3.09 -2.40 -0.39
H 1.14 -1.93 3.71
H 0.39 3.98 0.26
C 0.40 1.11 -1.70
N -1.89 -2.50 0.31
N -0.74 -0.72 -0.60
H 0.96 3.54 -2.74
N 1.46 -0.17 0.07
H -1.67 1.71 0.15
N -2.43 -0.89 -3.50
C 0.74 3.00 -0.06
C 4.04 -0.25 1.14
H -0.68 3.09 -3.20
C 0.11 -2.99 2.27
O 3.33 -2.65 1.87
H 4.95 -0.36 1.73
C -1.58 2.35 -0.73
H 0.53 -3.49 4.16
H 4.19 -0.60 0.12
H 1.43 1.23 -2.03
O -0.48 -4.03 1.99
O -3.86 -3.33 -0.36
H -0.21 0.78 -2.55
H -1.78 -3.37 0.84
S 2.89 -1.29 1.96
C -0.13 2.47 -1.20
H -2.21 1.94 -1.52
C -3.45 -1.11 -1.11
H -1.96 3.34 -0.46
O 2.63 -0.72 3.26
C 1.38 -1.11 1.01
H 0.71 2.34 0.81
H -0.41 4.43 -2.08
C -0.06 3.44 -2.38
C 0.37 0.02 -0.68
H -3.14 -0.24 -0.53
H 3.69 0.78 1.15
SMILES: CC(C)(C)Cc1nc(NC(=O)CC#N)c(C(N)=O)c(S(C)(=O)=O)n1

54
C19H30ClNOS2
C 2.85 -2.12 -0.97
H -2.12 5.09 0.08
H 2.71 -1.04 3.46
C 1.88 -1.25 -1.78
C 0.12 0.45 -1.41
H 2.12 0.41 -3.17
C 0.38 3.79 0.16
H 1.82 -2.68 -3.39
H -2.90 -3.77 0.71
N 0.92 -0.53 -0.87
H 0.43 -1.58 -3.36
C -0.26 2.94 -0.93
H 3.61 -2.48 -1.66
H -2.35 1.27 -1.69
H 1.30 3.36 0.54
H 3.34 -1.55 -0.19
C -2.01 4.05 0.39
H -2.73 1.39 0.05
S 0.81 -2.38 3.09
H -1.09 -0.96 3.07
C 2.72 -0.23 -2.53
C -0.66 -1.26 0.95
C 1.68 -0.81 3.19
H 3.45 -0.75 -3.15
H 1.24 -0.20 3.98
H -1.66 -1.99 -0.85
C 0.77 -0.97 0.51
C -2.05 1.70 -0.74
C -1.78 -2.93 2.39
H -2.47 -2.88 3.23
H -0.62 -3.17 -0.05
H -3.25 -2.07 1.05
H -2.92 3.77 0.92
H 0.55 -2.91 -2.19
H -0.76 2.99 1.82
H 1.30 -1.90 0.60
H 0.60 4.78 -0.24
H -0.28 1.32 0.55
C -0.73 3.90 1.22
O -0.03 0.57 -2.62
S 1.67 0.17 1.65
H -1.27 -0.36 0.89
C -0.54 1.46 -0.50
C -1.33 -2.35 0.12
H 2.37 -3.00 -0.54
H 3.27 0.40 -1.82
Cl -2.55 3.96 -2.29
H 0.18 3.01 -1.92
C -2.46 -2.82 1.03
C -1.79 3.21 -0.86
H -0.58 4.73 1.90
C 1.11 -2.16 -2.74
H -1.25 -3.88 2.46
C -0.76 -1.77 2.42
SMILES: CC(C)(C)N(C(=O)[C@@H]1C[C@@]2(Cl)CCC[C@@H]12)[C@H]1SCS[C@@H]2CCC[C@@H]21

54
C19H30ClNOS2
Cl -1.70 -2.33 -2.98
H 0.72 0.17 2.59
C -2.12 -0.59 -0.90
H -1.26 0.34 -3.71
H 3.44 2.21 -0.02
C 1.35 2.77 0.28
C -3.93 -2.11 -0.80
H -0.84 -0.08 1.81
H 1.96 3.36 -1.70
H 2.92 2.15 1.69
H 0.31 3.87 -1.29
C 0.93 -2.88 2.12
H 4.14 -1.94 -1.59
H -1.05 -2.23 2.79
H -0.05 -0.55 -1.72
C 2.80 2.68 0.74
H 0.25 -1.73 3.85
C -0.02 -1.87 2.81
S 2.68 -2.94 -0.02
C 0.52 3.30 1.45
H -4.44 -1.83 -2.95
H -2.76 0.24 -0.59
C 0.12 -0.55 2.02
C -2.55 -1.81 -0.10
H 0.55 2.60 2.29
C 3.55 -1.55 -0.76
C 1.61 0.23 0.08
N 0.82 1.43 -0.16
C 0.88 -0.93 0.74
H -1.87 -2.65 -0.24
S 2.50 -0.26 -1.45
H 4.24 -1.12 -0.03
H 2.59 -1.53 1.89
H -4.01 -3.17 -1.03
H 2.39 0.51 0.79
C -0.86 0.12 -1.47
H -4.75 -1.85 -0.14
C 1.32 3.73 -0.91
C -0.42 1.37 -0.75
H -0.52 3.46 1.16
C 1.83 -2.01 1.26
O -1.19 2.33 -0.72
H 0.36 -3.55 1.47
H 3.15 3.70 0.89
H -2.33 1.28 -2.61
H -2.67 -1.63 0.96
C -1.75 0.37 -2.74
C -4.01 -1.27 -2.13
H 1.70 4.70 -0.58
H 0.94 4.24 1.79
H 1.48 -3.49 2.83
H -4.60 -0.36 -1.97
C -2.56 -0.88 -2.31
H 0.20 -1.43 0.05
SMILES: CC(C)(C)N(C(=O)[C@@H]1C[C@]2(Cl)CCC[C@@H]12)[C@@H]1SCS[C@@H]2CCC[C@@H]12

47
C14H26N4O2S
N 2.79 1.65 2.51
H 1.98 -2.37 1.68
H -2.69 -0.10 0.27
H 1.31 -1.64 3.84
N -0.28 0.23 -0.74
H 2.08 1.70 -1.04
O 3.19 2.93 2.15
C 0.87 0.36 3.20
C -1.29 -0.74 -1.22
H -2.53 -3.69 -0.29
C 1.79 -0.86 3.26
H -1.04 3.09 -2.37
C -2.32 -1.04 -0.13
H 0.64 1.80 -3.68
C 1.95 -1.29 1.80
S -1.96 -3.07 -2.54
C -1.24 2.22 -1.75
H 4.12 2.81 1.93
H 1.23 3.13 -1.62
H -3.98 -1.36 -1.26
H -0.62 0.77 1.60
H -1.82 -1.57 0.69
H -1.81 -0.26 -2.05
H 1.34 0.30 -3.02
H 0.33 0.52 4.14
H 0.97 2.55 2.76
C 0.02 1.36 -1.67
O 1.88 -0.68 -0.84
H -1.52 2.56 -0.75
H 0.06 -1.83 -2.54
H 2.84 -0.87 1.34
C -0.69 -2.04 -1.78
H 0.87 2.49 -0.02
C 1.55 1.63 2.82
H -0.85 -0.75 2.49
H -3.92 -3.71 -1.38
H -0.20 -2.60 -0.98
C 0.44 0.92 -3.07
N -3.45 -1.86 -0.56
H -0.35 0.35 -3.57
N 0.77 -0.73 1.13
C -3.05 -3.14 -1.08
C -0.10 -0.05 2.09
H -2.08 1.69 -2.19
C 0.88 -0.41 -0.19
H 2.76 -0.63 3.72
C 1.12 2.21 -1.05
SMILES: CC(C)(C)N(C(=O)N1CC[C@@H](/C=N/O)C1)[C@@H]1CNCSC1